## Calculated enthalpies of isomers (isolated molecules, 298.15 K)

### C15H18O2 (±0.3 kcal/mol)

isomer,ΔH relative to the lowest isomer listed (kcal/mol)
COC[C@H]1C=C[C@@H](c2ccc(OC)cc2)C=C1,0.0
COC[C@H]1C=C[C@H](c2ccc(OC)cc2)C=C1,0.1

### C13H21N3O4S (±0.3 kcal/mol)

isomer,ΔH relative to the lowest isomer listed (kcal/mol)
COc1c[nH]c(S(=O)(=O)N[C@@H]2C[C@H]3CCCCO[C@H]3N2)c1,0.0
COc1c[nH]c(S(=O)(=O)N[C@@H]2C[C@@H]3CCCCO[C@@H]3N2)c1,0.9
COc1c[nH]c(S(=O)(=O)N[C@@H]2C[C@H]3CCCCO[C@@H]3N2)c1,3.7
COc1c[nH]c(S(=O)(=O)N[C@@H]2C[C@@H]3CCCCO[C@H]3N2)c1,4.6

### C7H14BN5O2Si (±0.7 kcal/mol)

isomer,ΔH relative to the lowest isomer listed (kcal/mol)
C[Si](C)(C)N(CC#N)c1ncn(B(O)O)n1,0.0
C[Si](C)(C)c1cnc(NN)n1B(O)OC#N,49.9

### C10H13NO (±0.5 kcal/mol)

isomer,ΔH relative to the lowest isomer listed (kcal/mol)
CCC(=O)NCc1ccccc1,0.0
O[C@@H]1Cc2ccccc2CCN1,10.0
O[C@@H]1CC[C@H](c2ccncc2)C1,14.7
N#C[C@@H]1CC[C@@H](C2CCC2)C1=O,35.7
NC[C@@H]1C[C@@H]1Oc1ccccc1,42.9
c1onc2c1C[C@@H]1CCCC[C@H]21,43.7

### C7H14O2 (±0.19 kcal/mol)

isomer,ΔH relative to the lowest isomer listed (kcal/mol)
CCCO[C@@H]1C[C@H]1OC,0.0
CCCO[C@@H]1C[C@@H]1OC,2.0

### C14H19NO (±0.3 kcal/mol)

isomer,ΔH relative to the lowest isomer listed (kcal/mol)
CC(C)(C)[C@@H](C=O)/C=C/c1ccc(N)cc1,0.0
CC(C)(C)[C@@H](C=O)/C=C\c1ccc(N)cc1,1.2

### C11H12O3 (±0.2 kcal/mol)

isomer,ΔH relative to the lowest isomer listed (kcal/mol)
O=C1O[C@@H](O)C[C@@H]1Cc1ccccc1,0.0
O=C1O[C@@H](O)C[C@H]1Cc1ccccc1,0.4

### C7H17N3 (±0.2 kcal/mol)

isomer,ΔH relative to the lowest isomer listed (kcal/mol)
CC(C)[C@@H]1CC[C@@H](NN)N1,0.0
CC(C)[C@@H]1CC[C@H](NN)N1,2.0